Bond dissociation enthalpies, calculated (gas phase, 298.15 K, some bonds left out, ±0.5 kcal/mol):

CCOc1nc[nH]c1N

| bond | radicals formed | bond dissociation enthalpy (kcal/mol) |
| --- | --- | --- |
| C-H | CCOc1n[c][nH]c1N + [H] (hydrogen atom) | 116.3 |
| C-N | CCOc1[c][nH]cn1 + [NH2] (amino radical) | 107.5 |
| C-O | CC[O] + Nc1[c]nc[nH]1 | 106.8 |
| C-H | [CH2]COc1nc[nH]c1N + [H] (hydrogen atom) | 102.9 |
| C-H | C[CH]Oc1nc[nH]c1N + [H] (hydrogen atom) | 96.4 |
| C-C | [CH3] (methyl radical) + [CH2]Oc1nc[nH]c1N | 88.6 |
| N-H | CCOc1nc[nH]c1[NH] + [H] (hydrogen atom) | 75.3 |
| N-H | CCOC1=C(N)[N]C=N1 + [H] (hydrogen atom) | 71.5 |
| C-O | [CH2]C (ethyl radical) + Nc1[nH]cnc1[O] | 53.9 |

CCOc1nc[nH]n1

| bond | radicals formed | bond dissociation enthalpy (kcal/mol) |
| --- | --- | --- |
| C-H | CCOc1n[c][nH]n1 + [H] (hydrogen atom) | 118.2 |
| C-O | CC[O] + [c]1nc[nH]n1 | 110.9 |
| C-H | [CH2]COc1nc[nH]n1 + [H] (hydrogen atom) | 102.8 |
| N-H | CCOC1=N[N]C=N1 + [H] (hydrogen atom) | 97.9 |
| C-H | C[CH]Oc1nc[nH]n1 + [H] (hydrogen atom) | 97.7 |
| C-C | [CH3] (methyl radical) + [CH2]Oc1nc[nH]n1 | 90.3 |
| C-O | [CH2]C (ethyl radical) + [O]c1nc[nH]n1 | 70.7 |

CCOc1ncc(S)o1

| bond | radicals formed | bond dissociation enthalpy (kcal/mol) |
| --- | --- | --- |
| C-H | CCOc1n[c]c(S)o1 + [H] (hydrogen atom) | 119.3 |
| C-O | CC[O] + Sc1cn[c]o1 | 113.2 |
| C-H | [CH2]COc1ncc(S)o1 + [H] (hydrogen atom) | 103.2 |
| C-H | C[CH]Oc1ncc(S)o1 + [H] (hydrogen atom) | 98.5 |
| C-S | CCOc1nc[c]o1 + [SH] (sulfanyl radical) | 97.0 |
| C-C | [CH3] (methyl radical) + [CH2]Oc1ncc(S)o1 | 91.4 |
| S-H | CCOc1ncc([S])o1 + [H] (hydrogen atom) | 71.3 |
| C-O | [CH2]C (ethyl radical) + [O]c1ncc(S)o1 | 55.7 |

CCOc1ncc2[nH]nnc2n1

| bond | radicals formed | bond dissociation enthalpy (kcal/mol) |
| --- | --- | --- |
| C-O | CC[O] + [c]1ncc2[nH]nnc2n1 | 108.6 |
| C-H | CCOc1n[c]c2[nH]nnc2n1 + [H] (hydrogen atom) | 105.5 |
| C-H | [CH2]COc1ncc2[nH]nnc2n1 + [H] (hydrogen atom) | 102.9 |
| N-H | CCOc1ncc2c(n1)N=N[N]2 + [H] (hydrogen atom) | 101.8 |
| C-H | C[CH]Oc1ncc2[nH]nnc2n1 + [H] (hydrogen atom) | 97.7 |
| C-C | [CH3] (methyl radical) + [CH2]Oc1ncc2[nH]nnc2n1 | 90.3 |
| C-O | [CH2]C (ethyl radical) + [O]c1ncc2[nH]nnc2n1 | 81.0 |

CCOc1ncc2c(Br)cc(C)c(CO)c2n1

| bond | radicals formed | bond dissociation enthalpy (kcal/mol) |
| --- | --- | --- |
| C-H | CCOc1ncc2c(Br)[c]c(C)c(CO)c2n1 + [H] (hydrogen atom) | 114.0 |
| C-O | CC[O] + Cc1cc(Br)c2cn[c]nc2c1CO | 108.9 |
| O-H | CCOc1ncc2c(Br)cc(C)c(C[O])c2n1 + [H] (hydrogen atom) | 106.7 |
| C-H | CCOc1n[c]c2c(Br)cc(C)c(CO)c2n1 + [H] (hydrogen atom) | 106.2 |
| C-C | CCOc1ncc2c(Br)c[c]c(CO)c2n1 + [CH3] (methyl radical) | 103.0 |
| C-H | [CH2]COc1ncc2c(Br)cc(C)c(CO)c2n1 + [H] (hydrogen atom) | 102.4 |
| C-H | C[CH]Oc1ncc2c(Br)cc(C)c(CO)c2n1 + [H] (hydrogen atom) | 97.3 |
| C-C | [CH3] (methyl radical) + [CH2]Oc1ncc2c(Br)cc(C)c(CO)c2n1 | 90.2 |
| C-H | [CH2]c1cc(Br)c2cnc(OCC)nc2c1CO + [H] (hydrogen atom) | 90.0 |
| C-Br | CCOc1ncc2[c]cc(C)c(CO)c2n1 + [Br] (bromine atom) | 82.1 |
| C-O | [CH2]c1c(C)cc(Br)c2cnc(OCC)nc12 + [OH] (hydroxyl radical) | 80.4 |
| C-O | [CH2]C (ethyl radical) + Cc1cc(Br)c2cnc([O])nc2c1CO | 79.9 |
| C-H | CCOc1ncc2c(Br)cc(C)c([CH]O)c2n1 + [H] (hydrogen atom) | 75.0 |

CCOc1ncc2cc(CC(=O)c3cccs3)cc(Cl)c2n1

| bond | radicals formed | bond dissociation enthalpy (kcal/mol) |
| --- | --- | --- |
| C-H | CCOc1ncc2cc(CC(=O)c3cc[c]s3)cc(Cl)c2n1 + [H] (hydrogen atom) | 117.4 |
| C-H | CCOc1ncc2cc(CC(=O)c3c[c]cs3)cc(Cl)c2n1 + [H] (hydrogen atom) | 115.8 |
| C-H | CCOc1ncc2cc(CC(=O)c3[c]ccs3)cc(Cl)c2n1 + [H] (hydrogen atom) | 114.7 |
| C-H | CCOc1ncc2cc(CC(=O)c3cccs3)[c]c(Cl)c2n1 + [H] (hydrogen atom) | 113.9 |
| C-H | CCOc1ncc2[c]c(CC(=O)c3cccs3)cc(Cl)c2n1 + [H] (hydrogen atom) | 113.3 |
| C-O | CC[O] + O=C(Cc1cc(Cl)c2n[c]ncc2c1)c1cccs1 | 109.2 |
| C-H | CCOc1n[c]c2cc(CC(=O)c3cccs3)cc(Cl)c2n1 + [H] (hydrogen atom) | 105.5 |
| C-C | CCOc1ncc2cc(C[C]=O)cc(Cl)c2n1 + [c]1cccs1 | 105.0 |
| C-H | [CH2]COc1ncc2cc(CC(=O)c3cccs3)cc(Cl)c2n1 + [H] (hydrogen atom) | 102.7 |
| C-C | CCOc1ncc2c[c]cc(Cl)c2n1 + [CH2]C(=O)c1cccs1 | 98.1 |
| C-Cl | CCOc1ncc2cc(CC(=O)c3cccs3)c[c]c2n1 + [Cl] (chlorine atom) | 97.4 |
| C-H | C[CH]Oc1ncc2cc(CC(=O)c3cccs3)cc(Cl)c2n1 + [H] (hydrogen atom) | 97.4 |
| C-C | [CH3] (methyl radical) + [CH2]Oc1ncc2cc(CC(=O)c3cccs3)cc(Cl)c2n1 | 90.0 |
| C-H | CCOc1ncc2cc([CH]C(=O)c3cccs3)cc(Cl)c2n1 + [H] (hydrogen atom) | 82.8 |
| C-O | [CH2]C (ethyl radical) + [O]c1ncc2cc(CC(=O)c3cccs3)cc(Cl)c2n1 | 79.6 |
| C-C | [CH2]c1cc(Cl)c2nc(OCC)ncc2c1 + O=[C]c1cccs1 | 71.5 |

CCOc1nccc(F)c1O

| bond | radicals formed | bond dissociation enthalpy (kcal/mol) |
| --- | --- | --- |
| C-F | CCOc1ncc[c]c1O + [F] (fluorine atom) | 125.3 |
| C-H | CCOc1nc[c]c(F)c1O + [H] (hydrogen atom) | 116.4 |
| C-O | CCOc1[c]c(F)ccn1 + [OH] (hydroxyl radical) | 113.2 |
| C-H | CCOc1n[c]cc(F)c1O + [H] (hydrogen atom) | 109.7 |
| C-O | CC[O] + Oc1[c]nccc1F | 105.2 |
| C-H | [CH2]COc1nccc(F)c1O + [H] (hydrogen atom) | 103.1 |
| C-H | C[CH]Oc1nccc(F)c1O + [H] (hydrogen atom) | 97.7 |
| C-C | [CH3] (methyl radical) + [CH2]Oc1nccc(F)c1O | 90.2 |
| O-H | CCOc1nccc(F)c1[O] + [H] (hydrogen atom) | 86.5 |
| C-O | [CH2]C (ethyl radical) + [O]c1nccc(F)c1O | 67.7 |

CCOc1ncco1

| bond | radicals formed | bond dissociation enthalpy (kcal/mol) |
| --- | --- | --- |
| C-H | CCOc1nc[c]o1 + [H] (hydrogen atom) | 121.9 |
| C-H | CCOc1n[c]co1 + [H] (hydrogen atom) | 119.0 |
| C-O | CC[O] + [c]1ncco1 | 113.3 |
| C-H | [CH2]COc1ncco1 + [H] (hydrogen atom) | 103.2 |
| C-H | C[CH]Oc1ncco1 + [H] (hydrogen atom) | 98.4 |
| C-C | [CH3] (methyl radical) + [CH2]Oc1ncco1 | 91.2 |
| C-O | [CH2]C (ethyl radical) + [O]c1ncco1 | 58.8 |